Bond dissociation enthalpies (calculated, gas phase, 298.15 K, ±1.9 kJ/mol)

**OCc1nccnn1**

bond  radicals formed       bond dissociation enthalpy (kJ/mol)
C-O   [OH] + [CH2]c1nccnn1  356.0
C-C   [CH2]O + [c]1nccnn1   422.6
O-H   [O]Cc1nccnn1 + [H]    455.2
C-H   O[CH]c1nccnn1 + [H]   333.5
C-H   OCc1n[c]cnn1 + [H]    442.0
C-H   OCc1nc[c]nn1 + [H]    459.4

**OCc1ncnn1C(F)(F)F**

bond  radicals formed              bond dissociation enthalpy (kJ/mol)
C-O   [OH] + [CH2]c1ncnn1C(F)(F)F  350.2
C-C   [CH2]O + FC(F)(F)n1[c]ncn1   451.2
C-N   OCC1=NC=N[N]1 + F[C](F)F     401.2
C-F   OCc1ncnn1[C](F)F + [F]       522.0
O-H   [O]Cc1ncnn1C(F)(F)F + [H]    451.4
C-H   O[CH]c1ncnn1C(F)(F)F + [H]   343.5
C-H   OCc1n[c]nn1C(F)(F)F + [H]    500.8

**OCc1ncno1**

bond  radicals formed      bond dissociation enthalpy (kJ/mol)
C-O   [OH] + [CH2]c1ncno1  347.9
C-C   [CH2]O + [c]1ncno1   454.8
O-H   [O]Cc1ncno1 + [H]    452.8
C-H   O[CH]c1ncno1 + [H]   344.3
C-H   OCc1n[c]no1 + [H]    498.8

**OCc1ncon1**

bond  radicals formed      bond dissociation enthalpy (kJ/mol)
C-O   [OH] + [CH2]c1ncon1  352.4
C-C   [CH2]O + [c]1ncon1   451.8
O-H   [O]Cc1ncon1 + [H]    449.7
C-H   O[CH]c1ncon1 + [H]   349.7
C-H   OCc1n[c]on1 + [H]    498.2